Isomers (computed, isolated molecules, 298.15 K)

**C3H2F3N5O2 (±0.6 kcal/mol)**

isomer,ΔH relative to the lowest isomer listed (kcal/mol)
O=C(O)n1nnc(NC(F)(F)F)n1,0.0
NC(=O)n1nnnc1OC(F)(F)F,4.9

**C10H20N2O2S (±0.2 kcal/mol)**

isomer,ΔH relative to the lowest isomer listed (kcal/mol)
C[C@@H](CS(N)(=O)=O)[C@@]12CC[C@@H]1CCNC2,0.0
C[C@@H](CS(N)(=O)=O)[C@]12CC[C@H]1CCNC2,1.5
C[C@@H](CS(N)(=O)=O)[C@@]12CC[C@H]1CCNC2,14.2
C[C@@H](CS(N)(=O)=O)[C@]12CC[C@@H]1CCNC2,15.8

**C17H20F3NOS2 (±0.3 kcal/mol)**

isomer,ΔH relative to the lowest isomer listed (kcal/mol)
O/N=C\[C@@H]1S[C@@H]2CCC[C@]2(C(F)(F)F)C[C@H]1CSc1ccccc1,0.0
O/N=C/[C@@H]1S[C@@H]2CCC[C@@]2(C(F)(F)F)C[C@H]1CSc1ccccc1,5.5
O/N=C\[C@@H]1S[C@@H]2CCC[C@@]2(C(F)(F)F)C[C@H]1CSc1ccccc1,5.9
O/N=C/[C@@H]1S[C@@H]2CCC[C@@]2(C(F)(F)F)C[C@@H]1CSc1ccccc1,11.2